Computed geometry (isolated molecules, Å, at the energy minimum)

13
C2H2F3N5S
H -0.3479 1.8158 1.4465
F 1.4997 2.0534 -1.1574
N -1.8862 -2.0269 0.9563
N 0.1280 0.6504 -0.0598
F 0.7913 0.2944 -2.1789
N -1.1599 -0.8948 1.1219
N 0.4542 1.2669 1.1670
H 0.5743 0.5400 1.8643
C -0.6110 -0.5174 -0.0088
N -1.9094 -2.5147 -0.2172
S -1.0017 -1.5785 -1.2888
C 1.1829 0.7853 -1.0034
F 2.2857 0.1262 -0.6417
SMILES: NN(c1nnns1)C(F)(F)F